**Conformers, computed (gas phase, atoms numbered as in the SMILES, hydrogens last, machine-learned potential, ±0.004 eV)**

CC(=O)C[C@@H](C)CF

conformer: shape | energy above the lowest (eV)
1: C1-C2-C4-C5 170°; C2-C4-C5-C6 168°; C4-C5-C7-F8 -60° | 0.000
2: C1-C2-C4-C5 -165°; C2-C4-C5-C6 71°; C4-C5-C7-F8 -60° | 0.020
3: C1-C2-C4-C5 -175°; C2-C4-C5-C6 -65°; C4-C5-C7-F8 55° | 0.049
4: C1-C2-C4-C5 82°; C2-C4-C5-C6 66°; C4-C5-C7-F8 60° | 0.057

C#CCC/C(=N/CC(=C)C)OC

1: C2-C3-C4-C5 180°; C3-C4-C5-N6 0°; C5-N6-C7-C8 -180°; N6-C7-C8-C9 0°; C4-C5-O11-C12 0° | 0.000
2: C2-C3-C4-C5 180°; C3-C4-C5-N6 -1°; C5-N6-C7-C8 -178°; N6-C7-C8-C9 125°; C4-C5-O11-C12 -1° | 0.005
3: C2-C3-C4-C5 71°; C3-C4-C5-N6 10°; C5-N6-C7-C8 170°; N6-C7-C8-C9 123°; C4-C5-O11-C12 8° | 0.045
4: C2-C3-C4-C5 -177°; C3-C4-C5-N6 -96°; C5-N6-C7-C8 175°; N6-C7-C8-C9 -2°; C4-C5-O11-C12 20° | 0.073

C#CCC/C(=N\CC(=C)C)OC

1: C2-C3-C4-C5 -64°; C3-C4-C5-N6 111°; C5-N6-C7-C8 87°; N6-C7-C8-C9 -5°; C4-C5-O11-C12 177° | 0.000
2: C2-C3-C4-C5 178°; C3-C4-C5-N6 -105°; C5-N6-C7-C8 84°; N6-C7-C8-C9 -124°; C4-C5-O11-C12 -178° | 0.010
3: C2-C3-C4-C5 180°; C3-C4-C5-N6 96°; C5-N6-C7-C8 91°; N6-C7-C8-C9 -6°; C4-C5-O11-C12 178° | 0.016
4: C2-C3-C4-C5 -64°; C3-C4-C5-N6 111°; C5-N6-C7-C8 89°; N6-C7-C8-C9 -128°; C4-C5-O11-C12 178° | 0.021
5: C2-C3-C4-C5 -179°; C3-C4-C5-N6 96°; C5-N6-C7-C8 -172°; N6-C7-C8-C9 0°; C4-C5-O11-C12 177° | 0.045

O=C[C@@H]1C[C@H](S(=O)(=O)Nc2cc3ccccc3[nH]2)SCS1

1: O1-C2-C3-C4 13°; C4-C5-S6-O7 65°; C5-S6-N9-C10 -60°; S6-N9-C10-C11 122° | 0.000
2: O1-C2-C3-C4 0°; C4-C5-S6-O7 -166°; C5-S6-N9-C10 -62°; S6-N9-C10-C11 129°; C2 on C3 equatorial; S6 on C5 equatorial; hydrogen bond N18-H···O7 2.24 Å | 0.014
3: O1-C2-C3-C4 -8°; C4-C5-S6-O7 -49°; C5-S6-N9-C10 53°; S6-N9-C10-C11 -126°; C2 on C3 equatorial; S6 on C5 equatorial; hydrogen bond N18-H···O8 2.27 Å | 0.026
4: O1-C2-C3-C4 152°; C4-C5-S6-O7 57°; C5-S6-N9-C10 -55°; S6-N9-C10-C11 122° | 0.030

CN/C(=N/O)c1nnc[nH]1

1: C1-N2-C3-N4 11°; C3-N4-O5-H15 179°; N2-C3-C6-N7 7°; hydrogen bond N10-H···O5 2.03 Å | 0.000
2: C1-N2-C3-N4 -129°; C3-N4-O5-H15 178°; N2-C3-C6-N7 5°; hydrogen bond N10-H···O5 2.00 Å | 0.230
3: C1-N2-C3-N4 -1°; C3-N4-O5-H15 8°; N2-C3-C6-N7 169°; hydrogen bond O5-H···N7 1.83 Å | 0.296
4: C1-N2-C3-N4 102°; C3-N4-O5-H15 7°; N2-C3-C6-N7 172°; hydrogen bond O5-H···N7 1.82 Å | 0.304

O=C(O)[C@@H]1C[C@@H]([N+](=O)[O-])S[C@@H](O)S1

1: O1-C2-O3-H14 -1°; O1-C2-C4-C5 -33°; C5-C6-N7-O8 130°; S10-C11-O12-H20 55°; hydrogen bond O12-H···O8 1.99 Å | 0.000
2: O1-C2-O3-H14 2°; O1-C2-C4-C5 47°; C5-C6-N7-O8 64°; S10-C11-O12-H20 60°; C2 on C4 axial; N7 on C6 equatorial; O12 on C11 equatorial | 0.120
3: O1-C2-O3-H14 2°; O1-C2-C4-C5 10°; C5-C6-N7-O8 14°; S10-C11-O12-H20 -40° | 0.151
4: O1-C2-O3-H14 -1°; O1-C2-C4-C5 -115°; C5-C6-N7-O8 113°; S10-C11-O12-H20 61°; C2 on C4 axial; N7 on C6 equatorial; O12 on C11 equatorial | 0.163
5: O1-C2-O3-H14 2°; O1-C2-C4-C5 11°; C5-C6-N7-O8 6°; S10-C11-O12-H20 -179° | 0.178